Computed tautomers (isolated molecules, 298.15 K, from a machine-learned potential, ±0.03 eV)

tautomer A,tautomer B,ΔH (A to B) (eV),ΔG (A to B) (eV)
CC(=O)CC(=O)Nc1cccc(C)c1,CC(O)=CC(=O)Nc1cccc(C)c1,0.404,0.413
CC(=O)CC(=O)Nc1cccc(C)c1,C=C(O)CC(O)=Nc1cccc(C)c1,0.971,1.002
CC(=O)CC(=O)Nc1cccc(C)c1,C=C(O)C=C(O)Nc1cccc(C)c1,1.260,1.281
CC(=O)CC(=O)Nc1cccc(C)c1,CC(O)=CC(O)=Nc1cccc(C)c1,0.453,0.490